Calculated proton affinities (gas phase, 298.15 K, ±0.02 eV)

O=C1CC(S)CCN1S:

{"ion_formed": "[OH+]=C1CC(S)CCN1S", "atom": "O", "proton_affinity_ev": 9.297}
{"ion_formed": "O=C1CC([SH2+])CCN1S", "atom": "S", "proton_affinity_ev": 8.051}

COC(=O)C=CC=C=O:

{"ion_formed": "COC(=[OH+])C=CC=C=O", "atom": "O", "proton_affinity_ev": 8.908}

C#CC(=O)CCC(=O)O:

{"ion_formed": "C#CC(=[OH+])CCC(=O)O", "atom": "O", "proton_affinity_ev": 8.922}

CN(C)C1=CCC1:

{"ion_formed": "C[NH+](C)C1=CCC1", "atom": "N", "proton_affinity_ev": 9.555}

N#CCC(O)CN:

{"ion_formed": "N#CCC(O)C[NH3+]", "atom": "N", "proton_affinity_ev": 9.477}
{"ion_formed": "[NH+]#CCC(O)CN", "atom": "N", "proton_affinity_ev": 8.427}